Distorted molecules, computed positions (Å) and forces (eV/Å, ±0.009). Atoms in the order of the SMILES, hydrogens last

O=[N+]([O-])c1ccc(/C=C\COO)cc1

Energy above the relaxed shape: 0.489 eV

23
positions, forces
O -2.657 3.044 2.678 0.908 -0.497 -0.546
N -1.704 3.038 1.884 -0.840 2.034 0.141
O -1.076 4.084 1.610 -0.271 -1.682 0.134
C -1.403 1.795 1.159 -1.124 0.384 1.608
C -2.176 0.668 1.483 0.190 0.579 -0.186
C -1.866 -0.498 0.850 1.650 0.028 -1.449
C -0.766 -0.561 -0.082 -1.313 0.612 1.072
C -0.486 -1.832 -0.714 2.033 -1.602 -1.149
C 0.753 -2.351 -1.079 -1.604 0.728 0.905
C 2.076 -1.654 -0.766 -2.616 0.805 -2.593
O 2.350 -0.875 -1.993 -0.880 -0.919 1.011
O 3.574 -0.220 -1.717 0.850 0.646 0.136
C -0.089 0.621 -0.361 1.813 -1.135 -1.615
C -0.385 1.803 0.265 0.280 0.062 -0.054
H -2.999 0.730 2.174 0.043 0.169 0.101
H -2.410 -1.390 0.996 -0.619 -0.743 0.358
H -1.342 -2.471 -0.936 0.116 0.219 0.141
H 0.744 -3.346 -1.575 0.253 0.910 0.429
H 2.820 -2.358 -0.672 1.827 -1.409 0.447
H 2.007 -0.975 0.057 0.000 0.300 0.524
H 4.141 -0.603 -2.389 0.173 -0.048 -0.117
H 0.747 0.584 -1.111 -1.003 0.112 0.803
H 0.183 2.687 0.087 0.132 0.448 -0.102

Bond to hydrogen, length, relaxed length, force on H away from its neighbour:
C5–H15 1.076 1.078 0.042
C6–H16 1.055 1.082 0.997
C8–H17 1.091 1.085 -0.248
C9–H18 1.112 1.082 -1.008
C10–H19 1.029 1.091 2.327
C10–H20 1.069 1.091 0.594
O12–H21 0.959 0.964 0.203
C13–H22 1.124 1.080 -1.286
C14–H23 1.066 1.079 0.459

C=C(C)[C@H]1C[C@@H]1OC

Energy above the relaxed shape: 3.447 eV

20
positions, forces
C -1.982 -1.032 1.175 -3.658 -0.409 4.349
C -0.780 -0.887 0.758 4.565 -2.098 -5.001
C 0.482 -1.722 1.187 -3.285 1.911 4.612
C -0.552 -0.393 -0.672 -0.549 4.084 4.094
C -1.325 0.748 -1.174 -1.682 1.389 2.629
C -0.078 1.297 -0.545 0.517 -1.883 -0.197
O 0.962 1.797 -1.360 0.199 -2.111 0.773
C 2.374 1.266 -0.904 -3.994 3.482 -3.757
H -2.147 -1.570 2.189 0.091 0.947 -1.769
H -2.837 -0.452 0.797 0.477 -0.616 -0.056
H 1.302 -0.952 1.378 -0.823 -1.514 0.079
H -0.022 -2.275 2.199 2.267 1.391 -2.236
H 0.742 -2.493 0.533 0.400 -0.842 -1.269
H 0.093 -0.875 -1.291 1.575 -1.518 -1.622
H -2.311 1.040 -0.639 1.672 -0.688 -1.068
H -1.375 0.821 -2.201 -0.166 0.385 -2.048
H -0.069 1.595 0.532 -0.108 -0.140 -1.103
H 2.495 0.259 -0.870 0.399 -2.568 -0.292
H 2.879 1.995 -1.476 1.616 -0.678 -1.791
H 2.404 1.817 -0.101 0.489 1.474 5.673

Bond to hydrogen, length, relaxed length, force on H away from its neighbour:
C1–H9 1.160 1.081 -1.999
C1–H10 1.100 1.081 -0.676
C3–H11 1.141 1.092 -1.600
C3–H12 1.259 1.089 -3.317
C3–H13 1.044 1.091 1.517
C4–H14 1.016 1.085 2.709
C5–H15 1.159 1.079 -2.088
C5–H16 1.031 1.080 2.076
C6–H17 1.118 1.086 -1.101
C8–H18 1.015 1.093 2.586
C8–H19 1.055 1.086 1.276
C8–H20 0.974 1.094 5.524

OC(O)([SiH3])Cc1ccc(F)cc1

Energy above the relaxed shape: 0.540 eV

23
positions, forces
O -1.713 -0.608 -1.032 0.020 0.007 0.018
C -0.903 -1.437 -0.232 -0.131 -0.184 -0.045
O 0.189 -1.944 -0.991 -0.017 -0.009 0.018
Si -2.018 -2.867 0.353 -0.003 -0.019 -0.029
C -0.277 -0.669 0.937 -0.031 -1.918 0.409
C 0.521 0.441 0.488 -3.451 6.343 0.123
C 1.774 0.491 0.029 1.898 -1.664 -0.365
C 2.440 1.623 -0.421 -0.212 0.858 -0.088
C 1.768 2.833 -0.413 0.785 -0.453 -0.198
F 2.409 3.932 -0.847 -0.065 0.008 0.026
C 0.465 2.951 0.028 -0.675 -0.655 0.356
C -0.184 1.804 0.478 1.548 -2.073 -0.183
H -1.200 0.180 -1.253 0.011 0.031 -0.004
H -0.177 -2.319 -1.798 0.001 0.007 0.011
H -2.418 -3.644 -0.837 0.002 0.010 0.011
H -1.233 -3.719 1.266 -0.001 0.000 0.000
H -3.207 -2.349 1.054 -0.002 0.004 0.004
H -1.076 -0.389 1.625 0.143 0.208 -0.074
H 0.398 -1.346 1.461 -0.227 -0.353 0.113
H 2.277 -0.465 0.018 0.438 -0.006 -0.152
H 3.460 1.581 -0.773 -0.027 -0.036 0.016
H -0.020 3.915 0.023 -0.028 0.004 0.011
H -1.203 1.879 0.836 0.024 -0.108 0.023

Bond to hydrogen, length, relaxed length, force on H away from its neighbour:
O1–H13 0.966 0.966 0.032
O3–H14 0.962 0.962 -0.012
Si4–H15 1.476 1.476 -0.015
Si4–H16 1.475 1.475 -0.001
Si4–H17 1.474 1.474 0.005
C5–H18 1.091 1.091 -0.098
C5–H19 1.090 1.090 0.133
C7–H20 1.080 1.080 0.211
C8–H21 1.080 1.080 -0.029
C11–H22 1.079 1.079 0.016
C12–H23 1.083 1.083 -0.022

Nc1ccc([C@H](N)C(=O)NC[N+](=O)[O-])cc1

Energy above the relaxed shape: 2.003 eV

28
positions, forces
N 1.249 4.574 -0.307 -0.018 0.002 0.020
C 1.074 3.234 0.043 0.015 -0.005 -0.021
C 1.670 2.219 -0.706 -0.008 0.014 0.012
C 1.443 0.885 -0.395 0.007 -0.009 0.000
C 0.628 0.531 0.678 0.000 -0.013 -0.003
C 0.329 -0.913 1.017 0.007 0.015 -0.027
N 1.367 -1.808 0.509 0.008 0.048 -0.005
C -1.018 -1.284 0.402 -0.124 -0.036 0.116
O -2.072 -1.080 0.968 0.047 0.001 -0.053
N -0.936 -1.818 -0.857 -0.142 -0.431 0.027
C -2.077 -2.389 -1.438 -0.982 1.885 -1.555
N -2.498 -3.712 -1.090 13.133 -0.758 9.308
O -1.543 -4.315 -0.165 -2.642 2.431 -2.974
O -3.345 -4.338 -1.376 -9.299 -4.272 -4.321
C 0.031 1.547 1.422 0.000 -0.007 0.002
C 0.247 2.880 1.112 -0.009 0.021 0.009
H 2.104 4.768 -0.799 0.008 0.003 -0.003
H 1.103 5.223 0.449 0.008 -0.005 -0.011
H 2.307 2.476 -1.542 0.000 0.001 -0.004
H 1.907 0.114 -0.995 -0.009 0.005 0.009
H 0.173 -0.987 2.096 -0.011 -0.007 -0.015
H 1.249 -2.732 0.904 -0.029 -0.041 -0.010
H 2.277 -1.470 0.793 -0.017 0.003 0.000
H -0.014 -2.113 -1.141 -0.040 -0.133 0.040
H -1.994 -2.492 -2.514 0.076 0.586 -0.306
H -2.971 -1.839 -1.166 0.011 0.712 -0.229
H -0.618 1.289 2.248 0.004 0.001 -0.002
H -0.229 3.655 1.699 0.006 -0.009 -0.005

Bond to hydrogen, length, relaxed length, force on H away from its neighbour:
N1–H17 1.005 1.005 0.009
N1–H18 1.007 1.007 -0.013
C3–H19 1.082 1.082 0.003
C4–H20 1.082 1.082 -0.012
C6–H21 1.093 1.093 -0.013
N7–H22 1.012 1.012 0.037
N7–H23 1.011 1.011 -0.014
N10–H24 1.009 1.009 -0.009
C11–H25 1.084 1.084 0.254
C11–H26 1.084 1.084 0.295
C15–H27 1.082 1.082 -0.004
C16–H28 1.082 1.082 -0.012

C=C(C)c1ccc(C(F)F)s1

Energy above the relaxed shape: 1.103 eV

19
positions, forces
C -0.279 2.596 1.328 -1.706 1.736 1.258
C -0.818 1.476 0.862 -2.468 -0.637 0.710
C -2.339 1.126 0.977 0.132 5.503 -2.215
C -0.036 0.453 0.242 1.655 0.302 1.124
C 1.267 0.158 0.481 2.656 -0.135 1.474
C 1.754 -0.999 -0.228 0.487 1.825 0.387
C 0.844 -1.455 -1.104 -1.625 -1.053 0.428
C 1.012 -2.625 -2.041 -0.777 -0.366 3.391
F 0.682 -2.232 -3.229 -0.144 -0.077 -2.345
F 0.174 -3.719 -1.701 0.712 1.235 -0.399
S -0.675 -0.650 -0.783 -1.153 -1.971 -2.828
H 0.777 2.773 1.275 0.233 0.232 -0.154
H -0.960 3.387 1.839 1.444 -1.520 -0.927
H -2.648 0.278 1.438 -0.179 -2.657 1.765
H -2.879 2.049 1.466 0.953 -1.826 -0.883
H -2.763 1.046 -0.070 0.435 0.224 0.983
H 1.914 0.688 1.245 -1.013 -0.612 -1.112
H 2.769 -1.346 -0.179 0.205 -0.119 0.098
H 2.022 -3.001 -1.895 0.150 -0.083 -0.758

Bond to hydrogen, length, relaxed length, force on H away from its neighbour:
C1–H12 1.072 1.079 0.275
C1–H13 1.162 1.081 -2.288
C3–H14 1.013 1.090 3.081
C3–H15 1.176 1.087 -2.238
C3–H16 1.132 1.091 -1.088
C5–H17 1.133 1.079 -1.615
C6–H18 1.074 1.081 0.237
C8–H19 1.088 1.088 0.066

SCCCc1ccccc1

Energy above the relaxed shape: 1.178 eV

22
positions, forces
S -0.844 2.212 -2.353 1.397 -0.486 -0.371
C -0.542 2.185 -0.576 -0.657 -0.746 0.367
C -1.562 1.330 0.159 -0.617 -1.042 2.191
C -1.586 -0.192 -0.142 2.849 -0.026 0.008
C -0.133 -0.789 0.124 -4.223 1.471 1.212
C 0.164 -1.024 1.435 3.975 -2.066 2.228
C 1.495 -1.579 1.696 -1.446 0.672 1.947
C 2.461 -1.755 0.705 -1.425 0.296 -0.664
C 2.161 -1.453 -0.612 -5.370 1.209 2.259
C 0.766 -0.989 -0.841 4.071 -0.469 -3.052
H -1.993 2.818 -2.344 -0.981 0.520 0.200
H 0.468 1.833 -0.384 0.061 -0.148 -0.329
H -0.611 3.158 -0.144 0.058 0.858 -0.043
H -2.592 1.670 -0.055 0.484 0.287 0.289
H -1.360 1.410 1.304 -0.446 0.192 -1.804
H -1.711 -0.293 -1.204 -0.743 -0.344 -0.475
H -2.306 -0.759 0.472 0.151 0.484 -0.483
H -0.446 -0.925 2.344 -0.188 0.183 -0.936
H 1.752 -1.846 2.787 -0.391 0.427 -1.879
H 3.372 -2.213 0.902 1.518 -0.562 0.673
H 2.751 -1.658 -1.410 1.806 -0.358 -2.075
H 0.500 -0.718 -1.884 0.115 -0.354 0.735

Bond to hydrogen, length, relaxed length, force on H away from its neighbour:
S1–H11 1.299 1.338 1.112
C2–H12 1.087 1.090 0.047
C2–H13 1.067 1.088 0.761
C3–H14 1.106 1.092 -0.419
C3–H15 1.165 1.093 -1.836
C4–H16 1.074 1.089 0.588
C4–H17 1.103 1.091 -0.616
C6–H18 1.099 1.082 -0.653
C7–H19 1.152 1.082 -1.965
C8–H20 1.039 1.081 1.707
C9–H21 1.013 1.081 2.758
C10–H22 1.110 1.082 -0.805